## Tautomers, calculated (isolated molecules, 298.15 K, ±0.4 kcal/mol)

| tautomer A | tautomer B | ΔH (A to B) (kcal/mol) | ΔG (A to B) (kcal/mol) |
| --- | --- | --- | --- |
| CS(=O)(=O)CC(=O)NO | CS(=O)(=O)C=C(O)NO | 13.8 | 13.9 |
| CS(=O)(=O)CC(=O)NO | CS(=O)(=O)CC(O)N=O | 25.7 | 25.2 |
| CS(=O)(=O)CC(=O)NO | CS(=O)(=O)CC(O)=NO | 4.1 | 3.6 |
| CS(=O)CC(=O)NO | CS(=O)CC(O)=NO | 5.2 | 5.3 |
| CS(=O)CC(=O)NO | CS(=O)CC(O)N=O | 28.4 | 27.7 |
| CS(=O)CC(=O)NO | CS(=O)C=C(O)NO | 16.7 | 16.5 |
| N#CCC(=O)NO | N#CC=C(O)NO | 14.9 | 15.4 |
| N#CCC(=O)NO | N#CCC(O)=NO | 2.7 | 2.8 |
| N#CCC(=O)NO | N#CCC(O)N=O | 24.9 | 25.1 |
| NC(=O)CC(=O)NO | NC(=O)CC(O)N=O | 26.1 | 26.2 |
| NC(=O)CC(=O)NO | NC(O)=CC(O)=NO | 15.0 | 15.1 |
| NC(=O)CC(=O)NO | N=C(O)CC(=O)NO | 13.0 | 13.5 |
| NC(=O)CC(=O)NO | N=C(O)CC(O)=NO | 15.8 | 16.0 |